# Dissociation curves (computed, isolated molecules, molecules kept rigid in the shapes that they have in contact, zero with the same shapes far apart, machine-learned potential, ±0.1 kcal/mol)

## CC[C@@H](C)OC and chlorobenzene, Clc1ccccc1, C···Cl

distance (Å): interaction energy (kcal/mol)
3.76: -2.8
3.96: -4.2
4.16: -4.5
4.36: -4.3
4.56: -3.9
4.86: -3.1
5.16: -2.4
5.66: -1.6
6.16: -1.0
7.16: -0.4
8.16: -0.2
10.16: 0.0

## CC[C@@H](N)O and fluoromethane, CF, O···C

3.07: -1.8
3.27: -3.7
3.47: -4.1
3.67: -3.9
3.87: -3.4
4.17: -2.6
4.47: -2.0
4.97: -1.2
5.47: -0.8
6.47: -0.4
7.47: -0.2
9.47: -0.1

## N=CC(F)F and chloroform, ClC(Cl)Cl, C···Cl

3.48: -2.9
3.68: -4.6
3.88: -5.0
4.08: -4.7
4.28: -4.2
4.58: -3.2
4.88: -2.4
5.38: -1.4
5.88: -0.8
6.88: -0.3
7.88: -0.1
9.88: 0.0

## acetic acid, CC(=O)O and cyclopentadiene, C1=CCC=C1, H···C

1.94: -2.4
2.14: -5.3
2.34: -5.9
2.54: -5.6
2.74: -4.8
3.04: -3.7
3.34: -2.7
3.84: -1.6
4.34: -1.0
5.34: -0.4
6.34: -0.2
8.34: -0.1

## pyridinium, c1cc[nH+]cc1 and hydrogen sulfide, S, H···S

1.89: -6.1
2.09: -9.8
2.29: -10.6
2.49: -10.1
2.69: -9.1
2.99: -7.4
3.29: -5.8
3.79: -4.0
4.29: -2.8
5.29: -1.5
6.29: -0.9
8.29: -0.4

## C=C(C)CC=N and methanethiol, CS, N···S

3.19: -3.1
3.39: -4.7
3.59: -5.1
3.79: -4.9
3.99: -4.4
4.29: -3.5
4.59: -2.6
5.09: -1.7
5.59: -1.0
6.59: -0.4
7.59: -0.2
9.59: -0.1